Computed tautomers (isolated molecules, 298.15 K, ±1.9 kJ/mol):

tautomer A: tautomer B; ΔH (A to B) (kJ/mol); ΔG (A to B) (kJ/mol)
- Nc1cccnc1Cc1ccccc1: N=C1CC=CN=C1Cc1ccccc1; 118.6; 116.4
- Nc1cccnc1Cc1ccccc1: N=C1CC=CNC1=Cc1ccccc1; 119.2; 116.4
- Nc1cccnc1Cc1ccccc1: NC1=CC=CNC1=Cc1ccccc1; 76.6; 76.4
- Nc1cccnc1N: N=c1[nH]cccc1N; 51.1; 51.1
- Nc1ncccc1C(=O)O: N=C1N=CC=CC1C(=O)O; 137.9; 138.9
- Nc1ncccc1C(=O)O: N=c1[nH]cccc1C(=O)O; 62.9; 65.7
- Nc1ncccc1CO: N=c1[nH]cccc1CO; 52.0; 52.8
- O=C(O)c1cccnc1O: O=C(O)C1C=CC=NC1=O; 115.5; 112.6
- O=C(O)c1cccnc1O: O=C(O)c1ccc[nH]c1=O; -8.2; -8.3
- O=C(O)c1cccnc1S: O=C(O)C1C=CC=NC1=S; 136.2; 135.0
- O=C(O)c1cccnc1S: O=C(O)c1ccc[nH]c1=S; -2.5; -0.7